Enthalpies of homolysis, calculated (isolated molecules, 298.15 K, from a machine-learned potential, ±2 kJ/mol)

CC(CBr)C1CC1:

bond: radicals formed | enthalpy of homolysis (kJ/mol)
- C-H: CC(CBr)C1[CH]C1 + hydrogen atom, [H] | 455.7
- C-H: CC(CBr)[C]1CC1 + hydrogen atom, [H] | 446.4
- C-H: [CH2]C(CBr)C1CC1 + hydrogen atom, [H] | 427.1
- C-H: CC([CH]Br)C1CC1 + hydrogen atom, [H] | 415.2
- C-C: C[CH]CBr + [CH]1CC1 | 395.5
- C-H: C[C](CBr)C1CC1 + hydrogen atom, [H] | 382.1
- C-C: C[CH]C1CC1 + [CH2]Br | 366.1
- C-C: methyl radical, [CH3] + BrC[CH]C1CC1 | 349.7
- C-Br: [CH2]C(C)C1CC1 + bromine atom, [Br] | 300.8

CC(C)C1CC1c1ccc(N)cc1:

- C-C: CC(C)C1[CH]C1 + Nc1cc[c]cc1 | 474.2
- C-H: CC(C)C1CC1c1c[c]c(N)cc1 + hydrogen atom, [H] | 472.7
- C-H: CC(C)C1CC1c1[c]cc(N)cc1 + hydrogen atom, [H] | 468.2
- C-H: CC(C)C1[CH]C1c1ccc(N)cc1 + hydrogen atom, [H] | 452.0
- C-H: CC(C)[C]1CC1c1ccc(N)cc1 + hydrogen atom, [H] | 444.6
- C-N: CC(C)C1CC1c1cc[c]cc1 + amino radical, [NH2] | 433.9
- C-H: [CH2]C(C)C1CC1c1ccc(N)cc1 + hydrogen atom, [H] | 425.7
- C-C: isopropyl radical, C[CH]C + Nc1ccc(C2[CH]C2)cc1 | 405.8
- C-H: CC(C)C1C[C]1c1ccc(N)cc1 + hydrogen atom, [H] | 404.6
- C-H: C[C](C)C1CC1c1ccc(N)cc1 + hydrogen atom, [H] | 399.2
- N-H: CC(C)C1CC1c1ccc([NH])cc1 + hydrogen atom, [H] | 372.0
- C-C: methyl radical, [CH3] + C[CH]C1CC1c1ccc(N)cc1 | 361.7

C#CC1CCC(O)CC1:

- C-H: [C]#CC1CCC(O)CC1 + hydrogen atom, [H] | 557.1
- C-C: [C]#C + OC1CC[CH]CC1 | 521.2
- O-H: C#CC1CCC([O])CC1 + hydrogen atom, [H] | 443.3
- C-H: C#CC1[CH]CC(O)CC1 + hydrogen atom, [H] | 418.4
- C-H: C#CC1C[CH]C(O)CC1 + hydrogen atom, [H] | 418.0
- C-O: C#CC1CC[CH]CC1 + hydroxyl radical, [OH] | 401.7
- C-H: C#CC1CC[C](O)CC1 + hydrogen atom, [H] | 394.4
- C-H: C#C[C]1CCC(O)CC1 + hydrogen atom, [H] | 366.6